Reaction energies, calculated (isolated molecules, 298.15 K, machine-learned potential, ±0.7 kcal/mol):

reaction: reaction enthalpy (kcal/mol); ΔG (kcal/mol)
CSc1nccc(CN)n1 + OO ⇌ CS(=O)c1nccc(CN)n1 + O: -43.8; -42.5
CSc1nccc(O)n1 + O[N+](=O)[O-] ⇌ CSc1ncc([N+](=O)[O-])c(O)n1 + O: -27.2; -25.4
CSc1nccc(O)n1 + ClCl ⇌ CSc1nc(O)cc(Cl)n1 + Cl: -30.5; -30.1
CSc1nccc([N+](=O)[O-])n1 + 3 [H][H] ⇌ CSc1nccc(N)n1 + 2 O: -122.4; -119.1
CSc1nccc([N+](=O)[O-])n1 + OO ⇌ CS(=O)c1nccc([N+](=O)[O-])n1 + O: -41.4; -40.1